## Computed bonds broken and formed (isolated molecules, 298.15 K, bond dissociation enthalpies in kJ/mol, machine-learned potential, ±1.7 kJ/mol)

CNC + CCl -> CCNC + Cl
Broken: C-H in CNC 386, C-Cl in CCl 350
Formed: C-C in CCNC 343, H-Cl in Cl 431
ΔH = 736 - 774 = -38 kJ/mol